Calculated geometry (isolated molecules, Å, at the energy minimum):

**O=CCOCOCCO, C5H10O4**

19
O=CCOCOCCO
H 0.454 0.438 -1.399
O -1.118 0.998 0.681
H 1.821 1.183 -0.536
C -3.306 0.442 -0.007
O -4.278 -0.251 -0.171
H -3.292 1.509 -0.286
H -0.071 0.156 2.239
O 0.820 -0.286 0.514
C 0.098 0.636 1.272
H 0.653 1.568 1.388
H 2.976 -1.236 0.407
H 2.620 -0.424 -2.251
C 2.225 -0.783 -1.303
C 1.289 0.245 -0.722
H -1.635 -0.882 -0.045
O 3.332 -1.015 -0.457
H 1.672 -1.709 -1.489
C -2.024 -0.081 0.589
H -2.237 -0.506 1.576

Rotational constants (GHz): 4.115, 0.597, 0.557

**O=CCOCOCCl, C4H7ClO3**

15
O=CCOCOCCl
C -0.346 -2.165 0.294
C 0.066 2.431 1.047
O 0.519 -1.482 -0.542
H 0.674 -0.064 -1.933
H 1.190 0.626 0.883
H 0.247 -2.839 0.899
O 0.770 3.178 1.676
O -0.475 0.620 -0.368
H -0.983 -0.736 -1.741
H 1.297 1.690 -0.527
Cl -1.513 -3.185 -0.620
H -1.032 2.536 1.027
H -0.949 -1.495 0.901
C 0.617 1.289 0.231
C -0.083 -0.406 -1.227

Rotational constants (GHz): 5.401, 0.591, 0.581

**O=CCOCOCF, C4H7FO3**

15
O=CCOCOCF
O 1.319 0.974 -0.157
H 1.015 -0.166 -1.850
F 3.216 -0.172 -0.612
C 2.243 0.075 0.335
C -2.377 -0.866 0.781
H -2.165 -1.896 0.449
H -0.967 0.703 1.098
H 1.785 -0.883 0.578
H 2.719 0.537 1.194
O -3.300 -0.602 1.507
H -1.999 0.914 -0.327
C -1.429 0.183 0.257
C 0.453 0.410 -1.118
O -0.468 -0.468 -0.549
H -0.046 1.258 -1.586

Rotational constants (GHz): 6.349, 0.771, 0.751

**O=CCOCOCc1ccc(F)cc1, C10H11FO3**

25
O=CCOCOCc1ccc(F)cc1
H -1.002 0.194 2.436
C 0.970 -0.459 -0.771
C 2.209 -2.869 -1.308
O -2.299 0.683 0.920
C 0.304 0.854 -0.468
H 2.630 -0.083 0.533
O 0.009 1.002 0.922
C 2.182 -0.783 -0.160
H -0.976 -0.813 0.947
C -2.629 1.918 1.519
O -1.833 4.168 1.422
H -0.609 0.957 -1.060
H 0.573 -3.305 -2.608
H -2.402 1.925 2.588
C -1.054 0.198 1.346
H -3.705 2.050 1.394
H 0.962 1.688 -0.703
C 1.009 -2.587 -1.930
H 3.750 -2.257 0.039
C 2.812 -1.990 -0.423
C 0.391 -1.371 -1.649
C -1.949 3.104 0.869
H -0.554 -1.133 -2.120
F 2.815 -4.039 -1.567
H -1.605 2.947 -0.168

Rotational constants (GHz): 2.209, 0.261, 0.252

**O=CCOCOCc1ccccc1, C10H12O3**

25
O=CCOCOCc1ccccc1
C 0.767 -0.429 -0.889
H -1.103 -0.671 1.597
O -1.887 0.838 -0.203
C 0.301 0.402 -2.056
C 0.810 -2.517 0.328
C -1.617 1.589 -1.352
C 1.631 0.122 0.057
H 1.145 0.652 -2.696
C 2.069 -0.634 1.137
H -0.432 1.916 0.806
C -1.397 1.434 0.982
O -1.078 0.580 3.186
H 1.950 1.151 -0.051
O -0.259 1.654 -1.671
C 0.362 -1.752 -0.746
C -1.181 0.349 2.007
H -0.317 -2.184 -1.470
C 1.660 -1.958 1.274
H -2.179 1.101 -2.150
H 2.729 -0.193 1.870
H 0.486 -3.543 0.430
H -2.097 2.176 1.374
H 1.999 -2.546 2.115
H -1.936 2.625 -1.230
H -0.425 -0.161 -2.649

Rotational constants (GHz): 0.961, 0.782, 0.528

**O=[N+]([O-])COCOCB(O)O, C3H8BNO6**

19
O=[N+]([O-])COCOCB(O)O
H -1.363 2.948 0.614
H 0.003 2.274 1.579
O 0.722 -2.536 -2.249
N 0.095 1.932 -0.471
O 0.191 -0.571 0.842
H -1.577 -0.829 1.862
H -0.657 -2.345 0.180
H 2.097 -0.392 -0.372
H 1.487 -2.593 -2.825
C -0.818 -0.078 1.647
O -1.528 0.992 1.037
O -0.436 1.412 -1.433
C -0.732 2.083 0.798
H -0.343 0.281 2.562
B 0.915 -1.649 -1.239
O 1.226 2.390 -0.435
C -0.279 -1.405 -0.233
H -1.103 -0.911 -0.752
O 2.100 -1.003 -1.113

Rotational constants (GHz): 1.625, 0.804, 0.649